Effects of one substituent (computed, isolated molecules, 298.15 K, ±2 kJ/mol)

Bond dissociation enthalpy:

{"substituent": "cyano", "molecule": "CCC(Cl)CC#N", "product": "CC[CH]Cl + [CH2]C#N", "bond_dissociation_enthalpy_kj_per_mol": 339}
{"substituent": "fluoro", "molecule": "CCC(Cl)CF", "product": "CC[CH]Cl + [CH2]F", "bond_dissociation_enthalpy_kj_per_mol": 376}
{"substituent": "H", "molecule": "CCC(C)Cl", "product": "CC[CH]Cl + [CH3]", "bond_dissociation_enthalpy_kj_per_mol": 372}
{"substituent": "methyl", "molecule": "CCC(Cl)CC", "product": "[CH2]C + CC[CH]Cl", "bond_dissociation_enthalpy_kj_per_mol": 369}
{"substituent": "ethynyl", "molecule": "C#CCC(Cl)CC", "product": "C#C[CH2] + CC[CH]Cl", "bond_dissociation_enthalpy_kj_per_mol": 324}
{"substituent": "methoxymethyl", "molecule": "CCC(Cl)CCOC", "product": "CC[CH]Cl + [CH2]COC", "bond_dissociation_enthalpy_kj_per_mol": 377}
{"substituent": "phenyl", "molecule": "CCC(Cl)Cc1ccccc1", "product": "CC[CH]Cl + [CH2]c1ccccc1", "bond_dissociation_enthalpy_kj_per_mol": 321}

{"substituent": "ethyl", "molecule": "C#CCCc1cccc(CC)c1", "product": "C#CCCc1[c]ccc(CC)c1 + [H]", "bond_dissociation_enthalpy_kj_per_mol": 472}
{"substituent": "chloro", "molecule": "C#CCCc1cccc(Cl)c1", "product": "C#CCCc1[c]ccc(Cl)c1 + [H]", "bond_dissociation_enthalpy_kj_per_mol": 474}
{"substituent": "hydroxy", "molecule": "C#CCCc1cccc(O)c1", "product": "C#CCCc1[c]ccc(O)c1 + [H]", "bond_dissociation_enthalpy_kj_per_mol": 476}
{"substituent": "formyl", "molecule": "C#CCCc1cccc(C=O)c1", "product": "C#CCCc1[c]ccc(C=O)c1 + [H]", "bond_dissociation_enthalpy_kj_per_mol": 471}
{"substituent": "acetyl", "molecule": "C#CCCc1cccc(C(C)=O)c1", "product": "C#CCCc1[c]ccc(C(C)=O)c1 + [H]", "bond_dissociation_enthalpy_kj_per_mol": 471}
{"substituent": "carbamoyl", "molecule": "C#CCCc1cccc(C(N)=O)c1", "product": "C#CCCc1[c]ccc(C(N)=O)c1 + [H]", "bond_dissociation_enthalpy_kj_per_mol": 471}
{"substituent": "trifluoromethyl", "molecule": "C#CCCc1cccc(C(F)(F)F)c1", "product": "C#CCCc1[c]ccc(C(F)(F)F)c1 + [H]", "bond_dissociation_enthalpy_kj_per_mol": 472}
{"substituent": "phenyl", "molecule": "C#CCCc1cccc(-c2ccccc2)c1", "product": "C#CCCc1[c]ccc(-c2ccccc2)c1 + [H]", "bond_dissociation_enthalpy_kj_per_mol": 472}
{"substituent": "isopropyl", "molecule": "C#CCCc1cccc(C(C)C)c1", "product": "C#CCCc1[c]ccc(C(C)C)c1 + [H]", "bond_dissociation_enthalpy_kj_per_mol": 471}
{"substituent": "bromo", "molecule": "C#CCCc1cccc(Br)c1", "product": "C#CCCc1[c]ccc(Br)c1 + [H]", "bond_dissociation_enthalpy_kj_per_mol": 473}
{"substituent": "mercapto", "molecule": "C#CCCc1cccc(S)c1", "product": "C#CCCc1[c]ccc(S)c1 + [H]", "bond_dissociation_enthalpy_kj_per_mol": 474}
{"substituent": "hydroxymethyl", "molecule": "C#CCCc1cccc(CO)c1", "product": "C#CCCc1[c]ccc(CO)c1 + [H]", "bond_dissociation_enthalpy_kj_per_mol": 471}
{"substituent": "tert-butyl", "molecule": "C#CCCc1cccc(C(C)(C)C)c1", "product": "C#CCCc1[c]ccc(C(C)(C)C)c1 + [H]", "bond_dissociation_enthalpy_kj_per_mol": 472}
{"substituent": "acetamido", "molecule": "C#CCCc1cccc(NC(C)=O)c1", "product": "C#CCCc1[c]ccc(NC(C)=O)c1 + [H]", "bond_dissociation_enthalpy_kj_per_mol": 475}
{"substituent": "fluoro", "molecule": "C#CCCc1cccc(F)c1", "product": "C#CCCc1[c]ccc(F)c1 + [H]", "bond_dissociation_enthalpy_kj_per_mol": 475}
{"substituent": "acetoxy", "molecule": "C#CCCc1cccc(OC(C)=O)c1", "product": "C#CCCc1[c]ccc(OC(C)=O)c1 + [H]", "bond_dissociation_enthalpy_kj_per_mol": 474}
{"substituent": "methoxy", "molecule": "C#CCCc1cccc(OC)c1", "product": "C#CCCc1[c]ccc(OC)c1 + [H]", "bond_dissociation_enthalpy_kj_per_mol": 475}
{"substituent": "methylsulfonyl", "molecule": "C#CCCc1cccc(S(C)(=O)=O)c1", "product": "C#CCCc1[c]ccc(S(C)(=O)=O)c1 + [H]", "bond_dissociation_enthalpy_kj_per_mol": 472}
{"substituent": "dimethylamino", "molecule": "C#CCCc1cccc(N(C)C)c1", "product": "C#CCCc1[c]ccc(N(C)C)c1 + [H]", "bond_dissociation_enthalpy_kj_per_mol": 476}
{"substituent": "amino", "molecule": "C#CCCc1cccc(N)c1", "product": "C#CCCc1[c]ccc(N)c1 + [H]", "bond_dissociation_enthalpy_kj_per_mol": 475}
{"substituent": "methoxycarbonyl", "molecule": "C#CCCc1cccc(C(=O)OC)c1", "product": "C#CCCc1[c]ccc(C(=O)OC)c1 + [H]", "bond_dissociation_enthalpy_kj_per_mol": 472}
{"substituent": "nitro", "molecule": "C#CCCc1cccc([N+](=O)[O-])c1", "product": "C#CCCc1[c]ccc([N+](=O)[O-])c1 + [H]", "bond_dissociation_enthalpy_kj_per_mol": 473}
{"substituent": "H", "molecule": "C#CCCc1ccccc1", "product": "C#CCCc1[c]cccc1 + [H]", "bond_dissociation_enthalpy_kj_per_mol": 471}
{"substituent": "vinyl", "molecule": "C#CCCc1cccc(C=C)c1", "product": "C#CCCc1[c]ccc(C=C)c1 + [H]", "bond_dissociation_enthalpy_kj_per_mol": 472}
{"substituent": "methyl", "molecule": "C#CCCc1cccc(C)c1", "product": "C#CCCc1[c]ccc(C)c1 + [H]", "bond_dissociation_enthalpy_kj_per_mol": 472}
{"substituent": "cyclopropyl", "molecule": "C#CCCc1cccc(C2CC2)c1", "product": "C#CCCc1[c]ccc(C2CC2)c1 + [H]", "bond_dissociation_enthalpy_kj_per_mol": 472}
{"substituent": "ethynyl", "molecule": "C#CCCc1cccc(C#C)c1", "product": "C#CCCc1[c]ccc(C#C)c1 + [H]", "bond_dissociation_enthalpy_kj_per_mol": 472}
{"substituent": "benzyl", "molecule": "C#CCCc1cccc(Cc2ccccc2)c1", "product": "C#CCCc1[c]ccc(Cc2ccccc2)c1 + [H]", "bond_dissociation_enthalpy_kj_per_mol": 471}
{"substituent": "carboxy", "molecule": "C#CCCc1cccc(C(=O)O)c1", "product": "C#CCCc1[c]ccc(C(=O)O)c1 + [H]", "bond_dissociation_enthalpy_kj_per_mol": 472}
{"substituent": "aminomethyl", "molecule": "C#CCCc1cccc(CN)c1", "product": "C#CCCc1[c]ccc(CN)c1 + [H]", "bond_dissociation_enthalpy_kj_per_mol": 471}
{"substituent": "cyano", "molecule": "C#CCCc1cccc(C#N)c1", "product": "C#CCCc1[c]ccc(C#N)c1 + [H]", "bond_dissociation_enthalpy_kj_per_mol": 472}
{"substituent": "methylthio", "molecule": "C#CCCc1cccc(SC)c1", "product": "C#CCCc1[c]ccc(SC)c1 + [H]", "bond_dissociation_enthalpy_kj_per_mol": 473}

Deprotonation enthalpy:

{"substituent": "cyano", "molecule": "N#CCNC(=O)c1cccc(C2CC2)c1", "product": "N#C[CH-]NC(=O)c1cccc(C2CC2)c1", "deprotonation_enthalpy_kj_per_mol": 1504}
{"substituent": "formyl", "molecule": "O=CCNC(=O)c1cccc(C2CC2)c1", "product": "O=C[CH-]NC(=O)c1cccc(C2CC2)c1", "deprotonation_enthalpy_kj_per_mol": 1453}
{"substituent": "nitro", "molecule": "O=C(NC[N+](=O)[O-])c1cccc(C2CC2)c1", "product": "O=C(N[CH-][N+](=O)[O-])c1cccc(C2CC2)c1", "deprotonation_enthalpy_kj_per_mol": 1432}
{"substituent": "carbamoyl", "molecule": "NC(=O)CNC(=O)c1cccc(C2CC2)c1", "product": "NC(=O)[CH-]NC(=O)c1cccc(C2CC2)c1", "deprotonation_enthalpy_kj_per_mol": 1509}
{"substituent": "methoxycarbonyl", "molecule": "COC(=O)CNC(=O)c1cccc(C2CC2)c1", "product": "COC(=O)[CH-]NC(=O)c1cccc(C2CC2)c1", "deprotonation_enthalpy_kj_per_mol": 1493}
{"substituent": "carboxy", "molecule": "O=C(O)CNC(=O)c1cccc(C2CC2)c1", "product": "O=C(O)[CH-]NC(=O)c1cccc(C2CC2)c1", "deprotonation_enthalpy_kj_per_mol": 1481}
{"substituent": "methylsulfonyl", "molecule": "CS(=O)(=O)CNC(=O)c1cccc(C2CC2)c1", "product": "CS(=O)(=O)[CH-]NC(=O)c1cccc(C2CC2)c1", "deprotonation_enthalpy_kj_per_mol": 1505}
{"substituent": "acetyl", "molecule": "CC(=O)CNC(=O)c1cccc(C2CC2)c1", "product": "CC(=O)[CH-]NC(=O)c1cccc(C2CC2)c1", "deprotonation_enthalpy_kj_per_mol": 1459}